Computed enthalpies of homolysis (gas phase, 298.15 K, machine-learned potential, ±0.02 eV)

**CN(C)c1cc(CS(C)(=O)=O)nn1C**

bond: radicals formed, enthalpy of homolysis (eV)
C-S: [CH2]c1cc(N(C)C)n(C)n1 + C[S](=O)=O, 2.774
C-N: [CH3] (methyl radical) + C[N]c1cc(CS(C)(=O)=O)nn1C, 2.847
C-S: CN(C)c1cc(C[S](=O)=O)nn1C + [CH3] (methyl radical), 3.150
C-N: CN(C)C1=CC(CS(C)(=O)=O)=N[N]1 + [CH3] (methyl radical), 3.159
C-H: CN(C)c1cc([CH]S(C)(=O)=O)nn1C + [H] (hydrogen atom), 3.986
C-H: [CH2]N(C)c1cc(CS(C)(=O)=O)nn1C + [H] (hydrogen atom), 4.062
C-H: [CH2]n1nc(CS(C)(=O)=O)cc1N(C)C + [H] (hydrogen atom), 4.074
C-N: C[N]C + Cn1[c]cc(CS(C)(=O)=O)n1, 4.439
C-H: [CH2]S(=O)(=O)Cc1cc(N(C)C)n(C)n1 + [H] (hydrogen atom), 4.527
C-C: CN(C)c1c[c]nn1C + [CH2]S(C)(=O)=O, 4.916
C-H: CN(C)c1[c]c(CS(C)(=O)=O)nn1C + [H] (hydrogen atom), 5.265

**CC(C)(C)c1cccnc1Br**

C-Br: CC(C)(C)c1[c]nccc1 + [Br] (bromine atom), 3.113
C-C: [CH3] (methyl radical) + C[C](C)c1cccnc1Br, 3.317
C-C: C[C](C)C (tert-butyl radical) + Brc1[c]cccn1, 4.176
C-H: [CH2]C(C)(C)c1cccnc1Br + [H] (hydrogen atom), 4.360
C-H: CC(C)(C)c1cc[c]nc1Br + [H] (hydrogen atom), 4.702
C-H: CC(C)(C)c1[c]ccnc1Br + [H] (hydrogen atom), 4.761
C-H: CC(C)(C)c1c[c]cnc1Br + [H] (hydrogen atom), 4.924

**O=C1OC(O)CC1Cc1ccccc1**

C-C: O=C1[CH]CC(O)O1 + [CH2]c1ccccc1 (benzyl radical), 3.209
C-H: O=C1OC(O)CC1[CH]c1ccccc1 + [H] (hydrogen atom), 3.883
C-H: O=C1OC(O)C[C]1Cc1ccccc1 + [H] (hydrogen atom), 3.977
C-H: O=C1O[C](O)CC1Cc1ccccc1 + [H] (hydrogen atom), 4.249
C-H: O=C1OC(O)[CH]C1Cc1ccccc1 + [H] (hydrogen atom), 4.289
C-O: O=C1O[CH]CC1Cc1ccccc1 + [OH] (hydroxyl radical), 4.389
C-C: [CH2]C1CC(O)OC1=O + [c]1ccccc1 (phenyl radical), 4.520
O-H: [O]C1CC(Cc2ccccc2)C(=O)O1 + [H] (hydrogen atom), 4.631
C-H: O=C1OC(O)CC1Cc1[c]cccc1 + [H] (hydrogen atom), 4.868
C-H: O=C1OC(O)CC1Cc1c[c]ccc1 + [H] (hydrogen atom), 4.880
C-H: O=C1OC(O)CC1Cc1cc[c]cc1 + [H] (hydrogen atom), 4.894

**CP(CS(C)(=O)=O)n1nnc(N=C(Cl)c2ncco2)n1**

C-S: [CH2]P(C)n1nnc(N=C(Cl)c2ncco2)n1 + C[S](=O)=O, 2.982
C-S: CP(C[S](=O)=O)n1nnc(N=C(Cl)c2ncco2)n1 + [CH3] (methyl radical), 3.199
C-P: C[P]n1nnc(N=C(Cl)c2ncco2)n1 + [CH2]S(C)(=O)=O, 3.259
C-P: [CH3] (methyl radical) + CS(=O)(=O)C[P]n1nnc(N=C(Cl)c2ncco2)n1, 3.331
N-P: C[P]CS(C)(=O)=O + ClC(=NC1=N[N]N=N1)c1ncco1, 3.555
C-Cl: CP(CS(C)(=O)=O)n1nnc(N=[C]c2ncco2)n1 + [Cl] (chlorine atom), 3.680
C-H: CP([CH]S(C)(=O)=O)n1nnc(N=C(Cl)c2ncco2)n1 + [H] (hydrogen atom), 4.273
C-H: [CH2]P(CS(C)(=O)=O)n1nnc(N=C(Cl)c2ncco2)n1 + [H] (hydrogen atom), 4.386
C-N: CP(CS(C)(=O)=O)n1n[c]nn1 + [N]=C(Cl)c1ncco1, 4.475
C-H: [CH2]S(=O)(=O)CP(C)n1nnc(N=C(Cl)c2ncco2)n1 + [H] (hydrogen atom), 4.549
C-C: CP(CS(C)(=O)=O)n1nnc(N=[C]Cl)n1 + [c]1ncco1, 4.837
C-H: CP(CS(C)(=O)=O)n1nnc(N=C(Cl)c2n[c]co2)n1 + [H] (hydrogen atom), 5.181
C-H: CP(CS(C)(=O)=O)n1nnc(N=C(Cl)c2nc[c]o2)n1 + [H] (hydrogen atom), 5.270

**CSC1COC(C(C)=O)C1**

C-S: C[S] + CC(=O)C1C[CH]CO1, 3.153
C-S: [CH3] (methyl radical) + CC(=O)C1CC([S])CO1, 3.265
C-C: CSC1C[CH]OC1 + C[C]=O (acetyl radical), 3.471
C-H: CSC1CO[C](C(C)=O)C1 + [H] (hydrogen atom), 3.567
C-C: CSC1COC([C]=O)C1 + [CH3] (methyl radical), 3.790
C-H: CS[C]1COC(C(C)=O)C1 + [H] (hydrogen atom), 4.074
C-H: CSC1[CH]OC(C(C)=O)C1 + [H] (hydrogen atom), 4.087
C-H: [CH2]SC1COC(C(C)=O)C1 + [H] (hydrogen atom), 4.115
C-H: [CH2]C(=O)C1CC(SC)CO1 + [H] (hydrogen atom), 4.167
C-H: CSC1[CH]C(C(C)=O)OC1 + [H] (hydrogen atom), 4.252

**C#CCCOC(=O)C=C**

C-C: C#C[CH2] + [CH2]OC(=O)C=C, 3.381
C-O: C#CC[CH2] + C=CC([O])=O, 3.921
C-H: C#C[CH]COC(=O)C=C + [H] (hydrogen atom), 3.927
C-H: C#CC[CH]OC(=O)C=C + [H] (hydrogen atom), 4.287
C-O: C#CCC[O] + C=C[C]=O, 4.309
C-C: C#CCCO[C]=O + [CH]=C (vinyl radical), 4.554
C-H: C#CCCOC(=O)[C]=C + [H] (hydrogen atom), 4.872
C-H: [CH]=CC(=O)OCCC#C + [H] (hydrogen atom), 4.874
C-C: [C]#C + [CH2]COC(=O)C=C, 5.450
C-H: [C]#CCCOC(=O)C=C + [H] (hydrogen atom), 5.784

**NC(=O)C1CCN(O)CC1**

N-O: NC(=O)C1CC[N]CC1 + [OH] (hydroxyl radical), 2.767
O-H: NC(=O)C1CCN([O])CC1 + [H] (hydrogen atom), 3.260
C-C: N[C]=O + ON1CC[CH]CC1, 3.741
C-H: NC(=O)[C]1CCN(O)CC1 + [H] (hydrogen atom), 4.024
C-H: NC(=O)C1C[CH]N(O)CC1 + [H] (hydrogen atom), 4.121
C-N: [NH2] (amino radical) + O=[C]C1CCN(O)CC1, 4.270
C-H: NC(=O)C1[CH]CN(O)CC1 + [H] (hydrogen atom), 4.353
N-H: [NH]C(=O)C1CCN(O)CC1 + [H] (hydrogen atom), 4.849

**C=CCOC(=O)CP(=O)(O)O**

C-O: [CH2]C=C (allyl radical) + [O]C(=O)CP(=O)(O)O, 3.378
C-H: C=C[CH]OC(=O)CP(=O)(O)O + [H] (hydrogen atom), 3.681
C-P: [CH2]C(=O)OCC=C + O=[P](O)O, 3.892
C-C: C=CCO[C]=O + [CH2]P(=O)(O)O, 4.117
C-H: C=CCOC(=O)[CH]P(=O)(O)O + [H] (hydrogen atom), 4.249
C-C: [CH]=C (vinyl radical) + [CH2]OC(=O)CP(=O)(O)O, 4.362
C-O: C=CC[O] + O=[C]CP(=O)(O)O, 4.475
C-H: C=[C]COC(=O)CP(=O)(O)O + [H] (hydrogen atom), 4.739
C-H: [CH]=CCOC(=O)CP(=O)(O)O + [H] (hydrogen atom), 4.869
O-H: C=CCOC(=O)CP([O])(=O)O + [H] (hydrogen atom), 5.030
O-P: C=CCOC(=O)C[P](=O)O + [OH] (hydroxyl radical), 5.299